# Conformers, calculated (isolated molecules, atoms numbered as in the SMILES, hydrogens last, from a machine-learned potential, ±0.4 kJ/mol)

## C=C(C)[C@H]1C[C@@H]1/C=C/C1CC1

| conformer | shape | relative energy (kJ/mol) |
| --- | --- | --- |
| 1 | C1-C2-C4-C5 17°; C5-C6-C7-C8 146°; C7-C8-C9-C10 24° | 0.0 |
| 2 | C1-C2-C4-C5 -94°; C5-C6-C7-C8 -97°; C7-C8-C9-C10 -144° | 2.0 |
| 3 | C1-C2-C4-C5 22°; C5-C6-C7-C8 -93°; C7-C8-C9-C10 -20° | 5.5 |
| 4 | C1-C2-C4-C5 -95°; C5-C6-C7-C8 -93°; C7-C8-C9-C10 -18° | 6.9 |
| 5 | C1-C2-C4-C5 19°; C5-C6-C7-C8 -50°; C7-C8-C9-C10 -23° | 7.5 |

## C=C(C)[C@H]1C[C@@H]1/C=C\C1CC1

| conformer | shape | relative energy (kJ/mol) |
| --- | --- | --- |
| 1 | C1-C2-C4-C5 19°; C5-C6-C7-C8 147°; C7-C8-C9-C10 55° | 0.0 |
| 2 | C1-C2-C4-C5 20°; C5-C6-C7-C8 145°; C7-C8-C9-C10 -53° | 0.4 |
| 3 | C1-C2-C4-C5 18°; C5-C6-C7-C8 49°; C7-C8-C9-C10 -141° | 1.3 |
| 4 | C1-C2-C4-C5 21°; C5-C6-C7-C8 151°; C7-C8-C9-C10 -150° | 1.5 |

## O=[N+]([O-])c1nccc2c(C#CO[C@H]3CCS[C@@H]3B(O)O)nncc12

| conformer | shape | relative energy (kJ/mol) |
| --- | --- | --- |
| 1 | O1-N2-C4-N5 135°; C11-O12-C13-C14 -116°; S16-C17-B18-O19 -65°; C17-B18-O19-H33 -179°; C17-B18-O20-H34 12°; hydrogen bond O20-H···N21 1.95 Å | 0.0 |
| 2 | O1-N2-C4-N5 -132°; C11-O12-C13-C14 161°; S16-C17-B18-O19 -42°; C17-B18-O19-H33 11°; C17-B18-O20-H34 180° | 9.6 |
| 3 | O1-N2-C4-N5 132°; C11-O12-C13-C14 68°; S16-C17-B18-O19 79°; C17-B18-O19-H33 -174°; C17-B18-O20-H34 176° | 21.5 |
| 4 | O1-N2-C4-N5 133°; C11-O12-C13-C14 -173°; S16-C17-B18-O19 -87°; C17-B18-O19-H33 177°; C17-B18-O20-H34 -175° | 23.9 |

## FC(F)(F)[C@H]1CCC[C@H]2CCCC[C@H]2C1

| conformer | shape | relative energy (kJ/mol) |
| --- | --- | --- |
| 1 | F1-C2-C5-C6 177°; C8 on C9 axial; C15 on C14 equatorial | 0.0 |
| 2 | F1-C2-C5-C6 51°; C8 on C9 equatorial; C15 on C14 axial | 5.0 |
| 3 | F1-C2-C5-C6 176° | 14.2 |
| 4 | F1-C2-C5-C6 52° | 23.0 |
| 5 | F1-C2-C5-C6 175° | 28.1 |

## FC(F)(F)[C@H]1CCC[C@H]2CCCC[C@@H]2C1

| conformer | shape | relative energy (kJ/mol) |
| --- | --- | --- |
| 1 | F1-C2-C5-C6 -63°; C8 on C9 equatorial; C15 on C14 equatorial | 0.0 |
| 2 | F1-C2-C5-C6 -66°; C8 on C9 equatorial; C15 on C14 equatorial | 9.3 |
| 3 | F1-C2-C5-C6 -178°; C8 on C9 equatorial; C15 on C14 equatorial | 9.9 |
| 4 | F1-C2-C5-C6 61° | 18.1 |
| 5 | F1-C2-C5-C6 52° | 22.1 |

## C[S@](=O)CO/C=C/[N+](=O)[O-]

| conformer | shape | relative energy (kJ/mol) |
| --- | --- | --- |
| 1 | C1-S2-C4-O5 55°; S2-C4-O5-C6 77°; C4-O5-C6-C7 -176°; C6-C7-N8-O9 2° | 0.0 |
| 2 | C1-S2-C4-O5 36°; S2-C4-O5-C6 85°; C4-O5-C6-C7 -16°; C6-C7-N8-O9 -178° | 1.8 |
| 3 | C1-S2-C4-O5 -65°; S2-C4-O5-C6 -178°; C4-O5-C6-C7 -1°; C6-C7-N8-O9 180° | 4.3 |
| 4 | C1-S2-C4-O5 -166°; S2-C4-O5-C6 -87°; C4-O5-C6-C7 13°; C6-C7-N8-O9 -1° | 4.3 |
| 5 | C1-S2-C4-O5 -65°; S2-C4-O5-C6 -77°; C4-O5-C6-C7 176°; C6-C7-N8-O9 180° | 5.4 |

17
C[S@](=O)CO/C=C/[N+](=O)[O-] conformer 1, 0.0 kJ/mol
C 2.1547 -1.4539 -0.5324
S 0.7160 -2.1614 0.2710
O -0.4125 -2.0332 -0.6803
C 0.4799 -0.8178 1.4821
O 0.3643 0.4443 0.8743
C -0.8271 0.7136 0.2984
C -0.9895 1.8559 -0.3691
N -2.2733 2.1523 -0.9460
O -3.1992 1.3693 -0.7780
O -2.3470 3.1996 -1.5791
H 2.9890 -1.4376 0.1671
H 1.9091 -0.4549 -0.8830
H 2.3819 -2.1066 -1.3707
H -0.4235 -1.0781 2.0355
H 1.3392 -0.7880 2.1480
H -1.6231 -0.0101 0.4007
H -0.2389 2.6064 -0.5384

17
C[S@](=O)CO/C=C/[N+](=O)[O-] conformer 2, 1.8 kJ/mol
C 1.6921 1.7413 -0.7260
S -0.0362 2.0896 -0.4038
O -0.2625 1.9046 1.0477
C -0.7023 0.6397 -1.2991
O 0.0328 -0.5626 -1.2535
C -0.1414 -1.3956 -0.2077
C -0.7229 -1.1027 0.9567
N -0.8503 -2.1607 1.9345
O -1.4163 -1.8578 2.9758
O -0.4010 -3.2719 1.6798
H 1.8635 1.7193 -1.8009
H 2.2548 2.5505 -0.2694
H 1.9531 0.7900 -0.2700
H -0.7354 0.9355 -2.3462
H -1.7139 0.5016 -0.9114
H 0.2535 -2.3809 -0.4014
H -1.0675 -0.1399 1.2948

17
C[S@](=O)CO/C=C/[N+](=O)[O-] conformer 3, 4.3 kJ/mol
C -2.3880 -0.3226 -1.6775
S -2.0891 1.2511 -0.8733
O -1.8169 2.2456 -1.9339
C -0.4333 0.8258 -0.2572
O -0.5558 -0.2295 0.6765
C 0.5754 -0.6389 1.2650
C 1.8006 -0.1559 1.0364
N 2.9117 -0.7247 1.7630
O 4.0117 -0.2516 1.5085
O 2.7022 -1.6220 2.5682
H -2.3946 -1.1113 -0.9280
H -1.6110 -0.4829 -2.4228
H -3.3600 -0.2489 -2.1578
H 0.1803 0.5437 -1.1165
H -0.0391 1.7285 0.2122
H 0.4163 -1.4342 1.9767
H 2.0894 0.6280 0.3606

17
C[S@](=O)CO/C=C/[N+](=O)[O-] conformer 4, 4.3 kJ/mol
C -2.2063 2.0610 -0.3999
S -0.4359 1.7521 -0.3228
O -0.0704 1.0930 -1.5970
C -0.6140 0.4437 0.9397
O 0.6068 0.1006 1.5502
C 1.3867 -0.8333 0.9708
C 1.2672 -1.3263 -0.2636
N 2.1848 -2.3681 -0.6673
O 3.0416 -2.7536 0.1190
O 2.0304 -2.8035 -1.8004
H -2.7282 1.1271 -0.6025
H -2.3508 2.7499 -1.2276
H -2.5467 2.5164 0.5279
H -1.0804 -0.4169 0.4520
H -1.2481 0.8391 1.7305
H 2.1663 -1.1776 1.6323
H 0.5970 -1.0037 -1.0410